## Bonds broken and formed, computed (gas phase, 298.15 K, bond dissociation enthalpies in kcal/mol, ±0.5 kcal/mol)

NCC1CCN(C=O)CC1 + hydrogen peroxide (OO) -> water (O) + NCC1CCN(C(=O)O)CC1; broken H-C in NCC1CCN(C=O)CC1 94.2, O-O in hydrogen peroxide (OO) 50.1; formed H-O in water (O) 118.6, C-O in NCC1CCN(C(=O)O)CC1 107.5; ΔH 144.3 - 226.1 = -81.8 kcal/mol